# Calculated heats of reaction (isolated molecules, 298.15 K, ±0.9 kcal/mol)

reaction: type; reaction enthalpy (kcal/mol)
- CSC1CS(=O)CC1C(F)F + water, O -> CSC1CSCC1C(F)F + hydrogen peroxide, OO: reverse of the oxidation of the sulfur atom with hydrogen peroxide; 52.4
- CSC1CSC(Cl)C1C(F)F + hydrogen chloride, Cl -> CSC1CSCC1C(F)F + chlorine, ClCl: reverse of the chlorination of a saturated carbon; 27.0
- CSC1CSCC1C + FCF -> CSC1CSCC1C(F)F + methane, C: reverse of the exchange of groups with methane; -7.5
- CS(=O)C1CSCC1C(F)F + water, O -> CSC1CSCC1C(F)F + hydrogen peroxide, OO: reverse of the oxidation of the sulfur atom with hydrogen peroxide; 51.3
- CSC1C(Cl)SCC1C(F)F + hydrogen chloride, Cl -> CSC1CSCC1C(F)F + chlorine, ClCl: reverse of the chlorination of a saturated carbon; 28.3
- CS(=O)C1Cc2c(Sc3cncc(B(O)O)n3)cc(O)cc21 + water, O -> CSC1Cc2c(Sc3cncc(B(O)O)n3)cc(O)cc21 + hydrogen peroxide, OO: reverse of the oxidation of the sulfur atom with hydrogen peroxide; 51.1
- CSC1(Cl)Cc2c(Sc3cncc(B(O)O)n3)cc(O)cc21 + hydrogen chloride, Cl -> CSC1Cc2c(Sc3cncc(B(O)O)n3)cc(O)cc21 + chlorine, ClCl: reverse of the chlorination of a saturated carbon; 30.6
- CSC1Cc2c(Sc3cncc(B(O)O)n3)cc(O)c([N+](=O)[O-])c21 + water, O -> CSC1Cc2c(Sc3cncc(B(O)O)n3)cc(O)cc21 + nitric acid, O[N+](=O)[O-]: reverse of the nitration of the aromatic ring with nitric acid; 30.7
- CSC1c2cc(O)cc(Sc3cncc(B(O)O)n3)c2C1Cl + hydrogen chloride, Cl -> CSC1Cc2c(Sc3cncc(B(O)O)n3)cc(O)cc21 + chlorine, ClCl: reverse of the chlorination of a saturated carbon; 29.7
- CSC1Cc2c1cc(O)c(Cl)c2Sc1cncc(B(O)O)n1 + hydrogen chloride, Cl -> CSC1Cc2c(Sc3cncc(B(O)O)n3)cc(O)cc21 + chlorine, ClCl: reverse of the chlorination of the aromatic ring; 28.8
- CSC1Cc2c(Sc3nc(B(O)O)cnc3Cl)cc(O)cc21 + hydrogen chloride, Cl -> CSC1Cc2c(Sc3cncc(B(O)O)n3)cc(O)cc21 + chlorine, ClCl: reverse of the chlorination of the aromatic ring; 26.6
- CSC1Cc2c1cc(O)c([N+](=O)[O-])c2Sc1cncc(B(O)O)n1 + water, O -> CSC1Cc2c(Sc3cncc(B(O)O)n3)cc(O)cc21 + nitric acid, O[N+](=O)[O-]: reverse of the nitration of the aromatic ring with nitric acid; 27.7
- CSC1Cc2c1cc(O)cc2S(=O)c1cncc(B(O)O)n1 + water, O -> CSC1Cc2c(Sc3cncc(B(O)O)n3)cc(O)cc21 + hydrogen peroxide, OO: reverse of the oxidation of the sulfur atom with hydrogen peroxide; 43.0
- CSC1NC1P(CF)CCl + hydrogen chloride, Cl -> CSC1NC1P(C)CF + chlorine, ClCl: reverse of the chlorination of a saturated carbon; 25.4
- CP(CF)C1NC1S(C)=O + water, O -> CSC1NC1P(C)CF + hydrogen peroxide, OO: reverse of the oxidation of the sulfur atom with hydrogen peroxide; 53.0
- CP(CF)C1NC1SCCl + hydrogen chloride, Cl -> CSC1NC1P(C)CF + chlorine, ClCl: reverse of the chlorination of a saturated carbon; 26.6